Torsional energies, calculated (gas phase, the rest relaxed at each angle, atoms numbered as in the SMILES, hydrogens last, from a machine-learned potential, ±0.4 kJ/mol)

CC(=O)/C=N/N

C1-C2-C4-N5 angle (degrees): relative energy (kJ/mol)
- -165: 23
- -150: 25
- -135: 29
- -120: 33
- -105: 36
- -90: 35
- -75: 29
- -60: 20
- -45: 11
- -30: 5
- -15: 1
- 0: 0
- 15: 1
- 30: 5
- 45: 11
- 60: 20
- 75: 29
- 90: 35
- 105: 36
- 120: 33
- 135: 29
- 150: 25
- 165: 23
- 180: 22

N#CCC=C=O

C2-C3-C4-C5 angle (degrees): relative energy (kJ/mol)
- -165: 6
- -150: 4
- -135: 1
- -120: 0
- -105: 0
- -90: 2
- -75: 4
- -60: 6
- -45: 5
- -30: 4
- -15: 2
- 0: 2
- 15: 2
- 30: 4
- 45: 5
- 60: 6
- 75: 4
- 90: 2
- 105: 0
- 120: 0
- 135: 1
- 150: 4
- 165: 6
- 180: 7

C[Si](C)(C)C1=CC(=O)C=CC1=O

C1-Si2-C5-C6 angle (degrees): relative energy (kJ/mol)
- -165: 11
- -150: 6
- -135: 2
- -120: 0
- -105: 1
- -90: 6
- -75: 10
- -60: 12
- -45: 11
- -30: 6
- -15: 2
- 0: 0
- 15: 2
- 30: 6
- 45: 11
- 60: 12
- 75: 10
- 90: 6
- 105: 1
- 120: 0
- 135: 2
- 150: 6
- 165: 11
- 180: 12

CC(=O)Cc1ccncc1

C1-C2-C4-C5 angle (degrees): relative energy (kJ/mol)
- -165: 3
- -150: 4
- -135: 4
- -120: 4
- -105: 2
- -90: 0
- -75: 0
- -60: 1
- -45: 1
- -30: 3
- -15: 4
- 0: 4
- 15: 4
- 30: 3
- 45: 1
- 60: 1
- 75: 0
- 90: 0
- 105: 2
- 120: 4
- 135: 4
- 150: 4
- 165: 3
- 180: 4

CO[C@@H]1C(=O)NC(=O)[C@@H]1c1ccc(F)cc1

C7-C9-C10-C11 angle (degrees): relative energy (kJ/mol)
- -165: 6
- -150: 7
- -135: 8
- -120: 10
- -105: 11
- -90: 9
- -75: 5
- -60: 1
- -45: 0
- -30: 1
- -15: 2
- 0: 4
- 15: 6
- 30: 7
- 45: 8
- 60: 10
- 75: 10
- 90: 8
- 105: 4
- 120: 1
- 135: 0
- 150: 0
- 165: 2
- 180: 4